Computed reaction energies (gas phase, 298.15 K, ±0.7 kcal/mol):

{"reaction": "CB(C)CN + ClCl → CB(CN)CCl + Cl", "type": "chlorination of a saturated carbon", "reaction_enthalpy_kcal_per_mol": -26.9, "gibbs_energy_of_reaction_kcal_per_mol": -26.1}
{"reaction": "C(=Cc1cccs1)c1ccncc1 + ClCl → Clc1ccsc1C=Cc1ccncc1 + Cl", "type": "chlorination of the aromatic ring", "reaction_enthalpy_kcal_per_mol": -28.2, "gibbs_energy_of_reaction_kcal_per_mol": -27.7}
{"reaction": "C(=Cc1cccs1)c1ccncc1 + Br → BrC(Cc1cccs1)c1ccncc1", "type": "addition of hydrogen bromide to the C=C bond", "reaction_enthalpy_kcal_per_mol": -10.6, "gibbs_energy_of_reaction_kcal_per_mol": 0.6}
{"reaction": "C(=Cc1cccs1)c1ccncc1 + Cl → ClC(Cc1cccs1)c1ccncc1", "type": "addition of hydrogen chloride to the C=C bond", "reaction_enthalpy_kcal_per_mol": -8.5, "gibbs_energy_of_reaction_kcal_per_mol": 2.7}
{"reaction": "C(=Cc1cccs1)c1ccncc1 + O[N+](=O)[O-] → O=[N+]([O-])c1cc(C=Cc2cccs2)ccn1 + O", "type": "nitration of the aromatic ring with nitric acid", "reaction_enthalpy_kcal_per_mol": -29.1, "gibbs_energy_of_reaction_kcal_per_mol": -27.6}
{"reaction": "C(=Cc1cccs1)c1ccncc1 + O → OC(Cc1cccs1)c1ccncc1", "type": "addition of water to the C=C bond", "reaction_enthalpy_kcal_per_mol": -5.0, "gibbs_energy_of_reaction_kcal_per_mol": 6.6}
{"reaction": "C(=Cc1cccs1)c1ccncc1 + BrBr → BrC(c1ccncc1)C(Br)c1cccs1", "type": "addition of bromine to the C=C bond", "reaction_enthalpy_kcal_per_mol": -20.0, "gibbs_energy_of_reaction_kcal_per_mol": -8.0}
{"reaction": "C(=Cc1cccs1)c1ccncc1 + [H][H] → c1csc(CCc2ccncc2)c1", "type": "hydrogenation of the C=C bond", "reaction_enthalpy_kcal_per_mol": -23.6, "gibbs_energy_of_reaction_kcal_per_mol": -14.4}
{"reaction": "C(=Cc1cccs1)c1ccncc1 + O → OC(Cc1ccncc1)c1cccs1", "type": "addition of water to the C=C bond", "reaction_enthalpy_kcal_per_mol": -5.0, "gibbs_energy_of_reaction_kcal_per_mol": 6.7}
{"reaction": "CC(C)(C)CN=C[SiH3] + ClCl → CC(C)(C)C(Cl)N=C[SiH3] + Cl", "type": "chlorination of a saturated carbon", "reaction_enthalpy_kcal_per_mol": -32.2, "gibbs_energy_of_reaction_kcal_per_mol": -31.3}
{"reaction": "CC(C)(C)CN=C[SiH3] + C → CC + CC(C)CN=C[SiH3]", "type": "exchange of groups with methane", "reaction_enthalpy_kcal_per_mol": 5.3, "gibbs_energy_of_reaction_kcal_per_mol": 4.0}
{"reaction": "CC(C)(C)CN=C[SiH3] + [H][H] → CC(C)(C)CNC[SiH3]", "type": "hydrogenation of the C=N bond", "reaction_enthalpy_kcal_per_mol": -22.1, "gibbs_energy_of_reaction_kcal_per_mol": -13.1}
{"reaction": "CSCC(=O)OCC1CC1 + C → CCSC + O=COCC1CC1", "type": "exchange of groups with methane", "reaction_enthalpy_kcal_per_mol": 8.5, "gibbs_energy_of_reaction_kcal_per_mol": 6.0}
{"reaction": "CSCC(=O)OCC1CC1 + ClCl → O=C(CSCCl)OCC1CC1 + Cl", "type": "chlorination of a saturated carbon", "reaction_enthalpy_kcal_per_mol": -27.6, "gibbs_energy_of_reaction_kcal_per_mol": -26.6}
{"reaction": "CSCC(=O)OCC1CC1 + OO → CS(=O)CC(=O)OCC1CC1 + O", "type": "oxidation of the sulfur atom with hydrogen peroxide", "reaction_enthalpy_kcal_per_mol": -51.5, "gibbs_energy_of_reaction_kcal_per_mol": -49.8}
{"reaction": "CSCC(=O)OCC1CC1 + C → CC(=O)OCC1CC1 + CSC", "type": "exchange of groups with methane", "reaction_enthalpy_kcal_per_mol": 1.7, "gibbs_energy_of_reaction_kcal_per_mol": -0.8}
{"reaction": "CSCC(=O)OCC1CC1 + [H][H] → CSCC(=O)OCC(C)C", "type": "opening of the three-membered ring with hydrogen", "reaction_enthalpy_kcal_per_mol": -38.6, "gibbs_energy_of_reaction_kcal_per_mol": -30.6}
{"reaction": "CSCC(=O)OCC1CC1 + ClCl → CSCC(=O)OCC1CC1Cl + Cl", "type": "chlorination of a saturated carbon", "reaction_enthalpy_kcal_per_mol": -28.2, "gibbs_energy_of_reaction_kcal_per_mol": -27.5}
{"reaction": "CSCC(=O)OCC1CC1 + [H][H] → CCCCOC(=O)CSC", "type": "opening of the three-membered ring with hydrogen", "reaction_enthalpy_kcal_per_mol": -36.7, "gibbs_energy_of_reaction_kcal_per_mol": -28.9}
{"reaction": "CSCC(=O)OCC1CC1 + O → CSCC(=O)O + OCC1CC1", "type": "hydrolysis of the C(=O)-O bond", "reaction_enthalpy_kcal_per_mol": 4.5, "gibbs_energy_of_reaction_kcal_per_mol": 2.7}
{"reaction": "CC(=O)Oc1cc(S)nc(C(C)(C)C)c1 + O[N+](=O)[O-] → CC(=O)Oc1cc(S)nc(C(C)(C)C)c1[N+](=O)[O-] + O", "type": "nitration of the aromatic ring with nitric acid", "reaction_enthalpy_kcal_per_mol": -20.1, "gibbs_energy_of_reaction_kcal_per_mol": -18.3}
{"reaction": "CC(=O)Oc1cc(S)nc(C(C)(C)C)c1 + ClCl → CC(C)(C)c1cc(OC(=O)CCl)cc(S)n1 + Cl", "type": "chlorination of a saturated carbon", "reaction_enthalpy_kcal_per_mol": -22.4, "gibbs_energy_of_reaction_kcal_per_mol": -21.4}
{"reaction": "CC(=O)Oc1cc(S)nc(C(C)(C)C)c1 + O → CC(=O)O + CC(C)(C)c1cc(O)cc(S)n1", "type": "hydrolysis of the C(=O)-O bond", "reaction_enthalpy_kcal_per_mol": -3.6, "gibbs_energy_of_reaction_kcal_per_mol": -4.9}
{"reaction": "CC(=O)Oc1cc(S)nc(C(C)(C)C)c1 + ClCl → CC(=O)Oc1cc(S)nc(C(C)(C)CCl)c1 + Cl", "type": "chlorination of a saturated carbon", "reaction_enthalpy_kcal_per_mol": -29.2, "gibbs_energy_of_reaction_kcal_per_mol": -28.4}
{"reaction": "CC(=O)Oc1cc(S)nc(C(C)(C)C)c1 + ClCl → CC(=O)Oc1cc(C(C)(C)C)nc(S)c1Cl + Cl", "type": "chlorination of the aromatic ring", "reaction_enthalpy_kcal_per_mol": -27.4, "gibbs_energy_of_reaction_kcal_per_mol": -26.6}
{"reaction": "CC(=O)Oc1cc(S)nc(C(C)(C)C)c1 + O[N+](=O)[O-] → CC(=O)Oc1cc(C(C)(C)C)nc(S)c1[N+](=O)[O-] + O", "type": "nitration of the aromatic ring with nitric acid", "reaction_enthalpy_kcal_per_mol": -23.3, "gibbs_energy_of_reaction_kcal_per_mol": -21.0}
{"reaction": "CC(=O)Oc1cc(S)nc(C(C)(C)C)c1 + C → CC + CC(C)(C)c1cc(OC=O)cc(S)n1", "type": "exchange of groups with methane", "reaction_enthalpy_kcal_per_mol": 10.5, "gibbs_energy_of_reaction_kcal_per_mol": 10.2}
{"reaction": "CC(=O)Oc1cc(S)nc(C(C)(C)C)c1 + ClCl → CC(=O)Oc1cc(S)nc(C(C)(C)C)c1Cl + Cl", "type": "chlorination of the aromatic ring", "reaction_enthalpy_kcal_per_mol": -23.2, "gibbs_energy_of_reaction_kcal_per_mol": -22.4}
{"reaction": "CS(=O)(=O)CC=NO + ClCl → CS(=O)(=O)C(Cl)C=NO + Cl", "type": "chlorination of a saturated carbon", "reaction_enthalpy_kcal_per_mol": -22.6, "gibbs_energy_of_reaction_kcal_per_mol": -22.3}
{"reaction": "CS(=O)(=O)CC=NO + [H][H] → CS(=O)(=O)CCNO", "type": "hydrogenation of the C=N bond", "reaction_enthalpy_kcal_per_mol": -15.5, "gibbs_energy_of_reaction_kcal_per_mol": -5.8}
{"reaction": "CS(=O)(=O)CC=NO + C → C=NO + CCS(C)(=O)=O", "type": "exchange of groups with methane", "reaction_enthalpy_kcal_per_mol": 5.5, "gibbs_energy_of_reaction_kcal_per_mol": 3.4}
{"reaction": "CS(=O)(=O)CC=NO + ClCl → O=S(=O)(CCl)CC=NO + Cl", "type": "chlorination of a saturated carbon", "reaction_enthalpy_kcal_per_mol": -22.6, "gibbs_energy_of_reaction_kcal_per_mol": -22.2}
{"reaction": "CS(=O)(=O)CC=NO + C → CC=NO + CS(C)(=O)=O", "type": "exchange of groups with methane", "reaction_enthalpy_kcal_per_mol": 1.6, "gibbs_energy_of_reaction_kcal_per_mol": -0.3}